**Calculated geometry (isolated molecules, Å, at the energy minimum)**

45
C15H24N4OS
C -0.133 -1.465 2.051
H -0.200 -4.057 2.048
H 0.123 2.919 -0.886
C -1.405 3.581 0.641
H 0.313 -2.092 -0.711
H -3.021 2.213 1.474
H 2.142 -4.898 1.949
H -3.264 1.457 -2.032
C 1.024 -2.448 1.798
H 0.979 -5.669 0.862
H 1.630 -2.566 2.709
C 2.301 -4.269 -0.099
C 2.944 -2.921 0.240
O 0.175 -0.165 1.584
N 0.461 -3.720 1.361
C 0.267 -0.108 0.170
H 0.809 0.815 -0.030
H -1.425 2.842 -2.807
H -1.029 -1.839 1.545
H -0.864 5.806 -1.785
H 2.478 -1.036 1.126
C -2.891 2.194 -1.324
H 3.637 -3.084 1.072
C -0.947 2.957 -0.700
N 4.351 -2.011 -1.776
H 3.078 -4.996 -0.335
H 1.583 -1.008 -1.279
H -1.345 1.710 1.803
C 1.018 -1.319 -0.402
H -0.346 -1.361 3.113
N -1.413 5.471 -2.566
C 3.742 -2.416 -0.880
H -3.729 2.662 -0.809
S -1.333 0.003 -0.672
C 1.475 -4.727 1.089
H -0.598 3.957 1.264
C -1.997 2.221 1.099
C 1.919 -1.869 0.697
H -0.775 4.976 -3.187
C -1.806 1.692 -0.329
H 1.656 -4.167 -0.972
H -3.167 4.577 -2.682
H -2.143 4.367 0.494
N -2.386 4.570 -2.040
C -1.888 3.223 -1.886

Structure: N#C[C@@H]1CCN[C@@H]2CO[C@H](S[C@@]34CC[C@@H]3[C@H](NN)C4)C[C@H]12